**Conformers of CC(=O)/C=C\[C@H]1C[C@@H]1CCO, computed (isolated molecules, atoms numbered as in the SMILES, hydrogens last, from a machine-learned potential, ±0.4 kJ/mol)**

| conformer | shape | relative energy (kJ/mol) |
| --- | --- | --- |
| 1 | C1-C2-C4-C5 -161°; C4-C5-C6-C7 165°; C7-C8-C9-C10 -144°; C8-C9-C10-O11 80°; C9-C10-O11-H25 -72°; hydrogen bond O11-H···O3 1.96 Å | 0.0 |
| 2 | C1-C2-C4-C5 -164°; C4-C5-C6-C7 168°; C7-C8-C9-C10 -163°; C8-C9-C10-O11 44°; C9-C10-O11-H25 42°; hydrogen bond O11-H···O3 2.04 Å | 4.5 |
| 3 | C1-C2-C4-C5 -169°; C4-C5-C6-C7 159°; C7-C8-C9-C10 -146°; C8-C9-C10-O11 -63°; C9-C10-O11-H25 174° | 8.3 |
| 4 | C1-C2-C4-C5 180°; C4-C5-C6-C7 149°; C7-C8-C9-C10 85°; C8-C9-C10-O11 -67°; C9-C10-O11-H25 -180° | 14.1 |